## Conformers (calculated, gas phase, atoms numbered as in the SMILES, hydrogens last, from a machine-learned potential, ±0.004 eV)

### O/N=C\n1cnnn1

conformer: shape, ΔE (eV)
1: H9-O1-N2-C3 -180°; N2-C3-N4-C5 0°, 0.000
2: H9-O1-N2-C3 0°; N2-C3-N4-C5 -180°; hydrogen bond O1-H···N8 1.83 Å, 0.204
3: H9-O1-N2-C3 180°; N2-C3-N4-C5 -180°, 0.267

11
O/N=C\n1cnnn1 conformer 1, 0.000 eV
O 0.299 1.504 1.381
N 1.331 1.395 0.452
C 1.127 0.466 -0.392
N 0.035 -0.403 -0.468
C -1.103 -0.587 0.246
N -1.778 -1.572 -0.281
N -1.038 -2.006 -1.345
N 0.037 -1.326 -1.470
H 0.594 2.232 1.933
H 1.869 0.300 -1.155
H -1.375 -0.001 1.100

11
O/N=C\n1cnnn1 conformer 2, 0.204 eV
O 2.450 0.220 -0.635
N 1.808 -0.977 -0.738
C 0.578 -1.068 -0.415
N -0.274 -0.050 0.063
C -1.572 -0.126 0.416
N -1.981 1.054 0.808
N -0.906 1.875 0.694
N 0.117 1.232 0.252
H 1.832 0.899 -0.305
H 0.107 -2.033 -0.511
H -2.158 -1.026 0.372

11
O/N=C\n1cnnn1 conformer 3, 0.267 eV
O 2.267 -0.268 -0.601
N 1.903 0.661 0.351
C 0.654 0.706 0.583
N -0.395 -0.040 0.023
C -1.704 0.084 0.338
N -2.404 -0.758 -0.367
N -1.492 -1.422 -1.143
N -0.297 -1.012 -0.927
H 3.220 -0.155 -0.644
H 0.331 1.423 1.322
H -2.082 0.781 1.065

### C/C(=C\C=O)C(C)C

1: C2-C3-C4-O5 -180°; C1-C2-C6-C7 67°, 0.000
2: C2-C3-C4-O5 -177°; C1-C2-C6-C7 -166°, 0.010
3: C2-C3-C4-O5 2°; C1-C2-C6-C7 -61°, 0.035
4: C2-C3-C4-O5 -9°; C1-C2-C6-C7 -172°, 0.039

### C=CCNc1nc([C@@H](O)SC)cnc1C(=O)OC

1: C1-C2-C3-N4 1°; C2-C3-N4-C5 81°; C3-N4-C5-N6 0°; N6-C7-C8-O9 -26°; C7-C8-O9-H26 29°; hydrogen bond N4-H···O16 1.90 Å; hydrogen bond O9-H···N6 2.07 Å, 0.000
2: C1-C2-C3-N4 7°; C2-C3-N4-C5 -170°; C3-N4-C5-N6 2°; N6-C7-C8-O9 -23°; C7-C8-O9-H26 29°; hydrogen bond N4-H···O16 1.89 Å; hydrogen bond O9-H···N6 2.06 Å, 0.037
3: C1-C2-C3-N4 119°; C2-C3-N4-C5 76°; C3-N4-C5-N6 5°; N6-C7-C8-O9 161°; C7-C8-O9-H26 171°; hydrogen bond N4-H···O16 1.91 Å, 0.077
4: C1-C2-C3-N4 0°; C2-C3-N4-C5 81°; C3-N4-C5-N6 -1°; N6-C7-C8-O9 -33°; C7-C8-O9-H26 29°; hydrogen bond N4-H···O16 1.90 Å; hydrogen bond O9-H···N6 2.08 Å, 0.086

### COC/C=C/OCC(F)F

1: C1-O2-C3-C4 -71°; O2-C3-C4-C5 117°; C4-C5-O6-C7 1°; C5-O6-C7-C8 179°; O6-C7-C8-F9 -70°, 0.000
2: C1-O2-C3-C4 -178°; O2-C3-C4-C5 -118°; C4-C5-O6-C7 -2°; C5-O6-C7-C8 -179°; O6-C7-C8-F9 -173°, 0.013
3: C1-O2-C3-C4 -72°; O2-C3-C4-C5 117°; C4-C5-O6-C7 0°; C5-O6-C7-C8 80°; O6-C7-C8-F9 68°, 0.046
4: C1-O2-C3-C4 82°; O2-C3-C4-C5 14°; C4-C5-O6-C7 -1°; C5-O6-C7-C8 -179°; O6-C7-C8-F9 -172°, 0.072
5: C1-O2-C3-C4 177°; O2-C3-C4-C5 117°; C4-C5-O6-C7 2°; C5-O6-C7-C8 -180°; O6-C7-C8-F9 60°, 0.078

### COC/C=C\OCC(F)F

1: C1-O2-C3-C4 70°; O2-C3-C4-C5 -111°; C4-C5-O6-C7 -172°; C5-O6-C7-C8 86°; O6-C7-C8-F9 -70°, 0.000
2: C1-O2-C3-C4 72°; O2-C3-C4-C5 -116°; C4-C5-O6-C7 171°; C5-O6-C7-C8 179°; O6-C7-C8-F9 -174°, 0.017
3: C1-O2-C3-C4 -177°; O2-C3-C4-C5 -123°; C4-C5-O6-C7 167°; C5-O6-C7-C8 -84°; O6-C7-C8-F9 -172°, 0.018
4: C1-O2-C3-C4 179°; O2-C3-C4-C5 136°; C4-C5-O6-C7 -145°; C5-O6-C7-C8 80°; O6-C7-C8-F9 -176°, 0.022
5: C1-O2-C3-C4 -177°; O2-C3-C4-C5 -127°; C4-C5-O6-C7 161°; C5-O6-C7-C8 172°; O6-C7-C8-F9 -70°, 0.031

### CN(/C=C/Oc1ccccc1)CB(O)O

1: C1-N2-C3-C4 -5°; C3-C4-O5-C6 -139°; C4-O5-C6-C7 16°; C1-N2-C12-B13 -68°; N2-C12-B13-O14 155°, 0.000
2: C1-N2-C3-C4 2°; C3-C4-O5-C6 -133°; C4-O5-C6-C7 20°; C1-N2-C12-B13 68°; N2-C12-B13-O14 24°, 0.007
3: C1-N2-C3-C4 -150°; C3-C4-O5-C6 125°; C4-O5-C6-C7 -16°; C1-N2-C12-B13 69°; N2-C12-B13-O14 25°, 0.027
4: C1-N2-C3-C4 -7°; C3-C4-O5-C6 -122°; C4-O5-C6-C7 -164°; C1-N2-C12-B13 -69°; N2-C12-B13-O14 -179°, 0.228